Computed positions (Å) and forces (eV/Å, ±0.009), distorted molecules. Atoms in the order of the SMILES, hydrogens last

CN(C)c1cccc(COc2ccccc2)c1

Energy above the relaxed shape: 0.604 eV

atom  x (Å)   y (Å)   z (Å)   Fx (eV/Å)  Fy (eV/Å)  Fz (eV/Å)
C1    -2.263  0.007   -1.935  -0.061     -0.049     0.184
N2    -1.610  1.295   -2.054  -0.736     -0.386     -1.084
C3    -1.408  1.678   -3.485  7.446      3.755      5.754
C4    -0.709  1.649   -1.058  0.035      0.138      -0.533
C5    0.231   2.676   -1.254  -0.021     -0.007     -0.011
C6    1.100   3.039   -0.236  0.021      0.026      -0.029
C7    1.078   2.390   0.992   0.033      0.025      0.029
C8    0.159   1.366   1.196   -0.021     -0.008     -0.027
C9    0.102   0.670   2.534   -0.003     -0.029     -0.022
O10   -0.437  -0.640  2.475   0.013      0.000      -0.002
C11   0.327   -1.615  1.904   -0.012     -0.022     0.004
C12   1.595   -1.411  1.365   -0.033     -0.030     0.007
C13   2.283   -2.494  0.819   0.024      -0.003     -0.014
C14   1.723   -3.762  0.798   -0.018     0.013      0.021
C15   0.451   -3.952  1.335   0.013      0.019      -0.011
C16   -0.245  -2.888  1.885   0.028      0.018      -0.010
C17   -0.720  0.998   0.186   -0.043     -0.047     0.001
H18   -1.550  -0.825  -1.888  0.004      -0.011     0.004
H19   -2.910  -0.136  -2.797  -0.005     -0.023     0.048
H20   -2.887  -0.028  -1.045  -0.038     -0.055     0.015
H21   -1.306  2.808   -3.472  -0.538     -1.238     -0.464
H22   -2.096  1.357   -4.066  -4.599     -2.180     -3.645
H23   -0.347  1.346   -3.765  -1.436     0.086      -0.197
H24   0.291   3.192   -2.199  -0.015     -0.001     -0.035
H25   1.816   3.830   -0.415  -0.010     -0.014     0.007
H26   1.775   2.666   1.774   -0.015     -0.004     -0.014
H27   -0.567  1.204   3.204   -0.012     0.022      0.019
H28   1.094   0.651   2.993   0.005      0.001      0.000
H29   2.042   -0.430  1.344   0.012      0.025      -0.003
H30   3.267   -2.330  0.400   -0.015     -0.002     0.006
H31   2.265   -4.593  0.370   0.008      -0.009     -0.009
H32   -0.001  -4.934  1.325   -0.005     -0.009     0.006
H33   -1.230  -3.019  2.309   -0.011     0.003      0.006
H34   -1.404  0.188   0.380   0.005      -0.006     0.002

CP(C)C(=O)C[S@](C)=O

Energy above the relaxed shape: 0.366 eV

atom  x (Å)   y (Å)   z (Å)   Fx (eV/Å)  Fy (eV/Å)  Fz (eV/Å)
C1    -0.621  -2.241  -0.309  -0.686     -0.132     0.525
P2    -0.499  -1.029  -1.645  3.483      -0.254     -0.982
C3    1.490   -1.201  -1.901  -1.625     0.157      -0.333
C4    -0.324  0.578   -0.788  -0.597     0.447      0.277
O5    0.444   1.465   -1.111  -0.020     -0.360     -0.051
C6    -1.388  0.843   0.264   0.097      0.202      0.291
S7    -0.680  0.853   1.947   -0.066     0.031      0.037
C8    0.270   2.366   1.811   0.038      0.001      -0.019
O9    0.301   -0.258  2.021   0.013      -0.017     -0.020
H10   -1.678  -2.255  -0.044  -0.052     -0.292     0.322
H11   -0.373  -3.228  -0.699  -0.001     0.103      -0.136
H12   -0.025  -2.031  0.576   0.029      0.114      -0.089
H13   1.833   -0.381  -2.527  -0.112     0.002      0.035
H14   2.016   -1.170  -0.947  -0.320     0.027      0.090
H15   1.700   -2.141  -2.407  -0.119     -0.032     0.020
H16   -1.844  1.819   0.102   -0.019     0.016      0.005
H17   -2.156  0.072   0.276   -0.017     -0.012     0.004
H18   0.969   2.285   0.982   -0.016     0.004      0.025
H19   0.794   2.465   2.758   -0.002     -0.003     -0.002
H20   -0.409  3.204   1.667   -0.006     0.001      -0.001